# Conformers of C[Si](C)(C)[N@]1C[C@H]1CCl (calculated, gas phase, atoms numbered as in the SMILES, hydrogens last, ±0.1 kcal/mol)

{"conformer": "1", "shape": "C1-Si2-N5-C6 40°; C6-C7-C8-Cl9 151°", "energy_above_the_lowest_kcal_per_mol": 0.00}
{"conformer": "2", "shape": "C1-Si2-N5-C6 159°; C6-C7-C8-Cl9 -89°", "energy_above_the_lowest_kcal_per_mol": 0.18}
{"conformer": "3", "shape": "C1-Si2-N5-C6 39°; C6-C7-C8-Cl9 26°", "energy_above_the_lowest_kcal_per_mol": 2.17}